# Bond dissociation enthalpies (computed, isolated molecules, 298.15 K, from a machine-learned potential, ±0.5 kcal/mol)

## CC(=O)NC1CCN(S(C)(=O)=O)C(=O)C1

bond	radicals formed	bond dissociation enthalpy (kcal/mol)
N-S	CC(=O)NC1CC[N]C(=O)C1 + C[S](=O)=O	74.3
C-S	CC(=O)NC1CCN([S](=O)=O)C(=O)C1 + [CH3]	76.6
C-C	[CH3] + CS(=O)(=O)N1CCC(N[C]=O)CC1=O	89.4
C-H	CC(=O)NC1[CH]C(=O)N(S(C)(=O)=O)CC1 + [H]	93.8
C-H	CC(=O)NC1C[CH]N(S(C)(=O)=O)C(=O)C1 + [H]	93.9
C-N	CC([NH])=O + CS(=O)(=O)N1CC[CH]CC1=O	94.8
C-H	CC(=O)N[C]1CCN(S(C)(=O)=O)C(=O)C1 + [H]	95.5
C-N	C[C]=O + CS(=O)(=O)N1CCC([NH])CC1=O	97.0
C-H	[CH2]C(=O)NC1CCN(S(C)(=O)=O)C(=O)C1 + [H]	98.5
C-H	CC(=O)NC1[CH]CN(S(C)(=O)=O)C(=O)C1 + [H]	100.4
C-H	[CH2]S(=O)(=O)N1CCC(NC(C)=O)CC1=O + [H]	104.1
N-H	CC(=O)[N]C1CCN(S(C)(=O)=O)C(=O)C1 + [H]	108.2

## CCc1ccc2cc(SC)oc2c1

bond	radicals formed	bond dissociation enthalpy (kcal/mol)
C-S	CCc1ccc2cc([S])oc2c1 + [CH3]	60.1
C-C	[CH3] + [CH2]c1ccc2cc(SC)oc2c1	76.5
C-H	C[CH]c1ccc2cc(SC)oc2c1 + [H]	86.3
C-S	CCc1ccc2c[c]oc2c1 + C[S]	93.8
C-H	[CH2]Sc1cc2ccc(CC)cc2o1 + [H]	95.6
C-H	[CH2]Cc1ccc2cc(SC)oc2c1 + [H]	101.8
C-C	[CH2]C + CSc1cc2cc[c]cc2o1	102.4
C-H	CCc1[c]cc2cc(SC)oc2c1 + [H]	113.1
C-H	CCc1c[c]c2cc(SC)oc2c1 + [H]	113.3
C-H	CCc1[c]c2oc(SC)cc2cc1 + [H]	115.0
C-H	CCc1ccc2[c]c(SC)oc2c1 + [H]	120.3

## SCOc1cccc(Br)c1

bond	radicals formed	bond dissociation enthalpy (kcal/mol)
C-O	[CH2]S + [O]c1cccc(Br)c1	60.9
C-S	[SH] + [CH2]Oc1cccc(Br)c1	72.3
C-Br	SCOc1c[c]ccc1 + [Br]	81.9
S-H	[S]COc1cccc(Br)c1 + [H]	87.1
C-H	S[CH]Oc1cccc(Br)c1 + [H]	94.1
C-O	[O]CS + Brc1c[c]ccc1	100.3
C-H	SCOc1[c]ccc(Br)c1 + [H]	112.7
C-H	SCOc1c[c]cc(Br)c1 + [H]	112.8
C-H	SCOc1[c]c(Br)ccc1 + [H]	113.0
C-H	SCOc1cc[c]c(Br)c1 + [H]	115.0

## O=S(=O)(CCO)NCS

bond	radicals formed	bond dissociation enthalpy (kcal/mol)
C-S	[CH2]NS(=O)(=O)CCO + [SH]	70.5
N-S	O=[S](=O)CCO + [NH]CS	74.2
C-S	O=[S](=O)NCS + [CH2]CO	77.5
C-N	[NH]S(=O)(=O)CCO + [CH2]S	82.6
S-H	O=S(=O)(CCO)NC[S] + [H]	88.9
C-C	[CH2]S(=O)(=O)NCS + [CH2]O	90.6
C-H	O=S(=O)(CCO)N[CH]S + [H]	93.3
C-H	O=S(=O)(C[CH]O)NCS + [H]	95.3
C-O	[CH2]CS(=O)(=O)NCS + [OH]	95.4
N-H	O=S(=O)(CCO)[N]CS + [H]	100.0
C-H	O=S(=O)([CH]CO)NCS + [H]	101.2
O-H	[O]CCS(=O)(=O)NCS + [H]	107.8